Conformers, computed (gas phase, atoms numbered as in the SMILES, hydrogens last, from a machine-learned potential, ±0.1 kcal/mol)

CC(=O)Nc1ncnnc1[C@@H](O)[C@H]1CCCCN1:

conformer,shape,energy above the lowest (kcal/mol)
1,C1-C2-N4-C5 6°; C2-N4-C5-N6 8°; N9-C10-C11-O12 139°; C10-C11-O12-H25 158°; C10-C11-C13-C14 61°; C11 on C13 equatorial; hydrogen bond N4-H···O12 1.93 Å; hydrogen bond O12-H···N18 2.06 Å,0.00
2,C1-C2-N4-C5 -6°; C2-N4-C5-N6 -3°; N9-C10-C11-O12 109°; C10-C11-O12-H25 -64°; C10-C11-C13-C14 150°; C11 on C13 equatorial; hydrogen bond N4-H···N18 1.75 Å,1.51
3,C1-C2-N4-C5 5°; C2-N4-C5-N6 8°; N9-C10-C11-O12 140°; C10-C11-O12-H25 161°; C10-C11-C13-C14 64°; hydrogen bond N4-H···O12 1.92 Å; hydrogen bond O12-H···N18 2.03 Å,3.85
4,C1-C2-N4-C5 -172°; C2-N4-C5-N6 137°; N9-C10-C11-O12 7°; C10-C11-O12-H25 -12°; C10-C11-C13-C14 -179°; C11 on C13 equatorial; hydrogen bond O12-H···N9 1.91 Å,3.99
5,C1-C2-N4-C5 179°; C2-N4-C5-N6 -12°; N9-C10-C11-O12 111°; C10-C11-O12-H25 -62°; C10-C11-C13-C14 148°; C11 on C13 equatorial; hydrogen bond N4-H···N18 1.80 Å,4.30

CC(=O)NCOC(=O)NS(=O)(=O)c1ncc[nH]1:

conformer,shape,energy above the lowest (kcal/mol)
1,C1-C2-N4-C5 -168°; C2-N4-C5-O6 68°; N4-C5-O6-C7 78°; C5-O6-C7-O8 23°; O6-C7-N9-S10 43°; hydrogen bond N17-H···O3 1.88 Å,0.00
2,C1-C2-N4-C5 -168°; C2-N4-C5-O6 85°; N4-C5-O6-C7 66°; C5-O6-C7-O8 3°; O6-C7-N9-S10 166°,4.00
3,C1-C2-N4-C5 173°; C2-N4-C5-O6 -86°; N4-C5-O6-C7 180°; C5-O6-C7-O8 1°; O6-C7-N9-S10 -171°,7.08

O=C(NCc1cccnc1)[C@@]12CCC[C@H]1SCS2:

conformer,shape,energy above the lowest (kcal/mol)
1,O1-C2-N3-C4 -5°; C2-N3-C4-C5 -102°; N3-C4-C5-C6 51°; O1-C2-C11-C12 -56°,0.00
2,O1-C2-N3-C4 12°; C2-N3-C4-C5 87°; N3-C4-C5-C6 -71°; O1-C2-C11-C12 43°,0.66
3,O1-C2-N3-C4 9°; C2-N3-C4-C5 92°; N3-C4-C5-C6 -59°; O1-C2-C11-C12 42°,0.66
4,O1-C2-N3-C4 -9°; C2-N3-C4-C5 -84°; N3-C4-C5-C6 77°; O1-C2-C11-C12 32°,1.00
5,O1-C2-N3-C4 13°; C2-N3-C4-C5 94°; N3-C4-C5-C6 110°; O1-C2-C11-C12 43°,1.69

C[C@@H]1CCC[C@@H]2CCC[C@@]23CC[C@H](/C=N/O)[C@H]13:

conformer,shape,energy above the lowest (kcal/mol)
1,C12-C13-C14-N15 130°; C14-N15-O16-H41 179°,0.00
2,C12-C13-C14-N15 -5°; C14-N15-O16-H41 180°,1.03
3,C12-C13-C14-N15 114°; C14-N15-O16-H41 -179°,2.04
4,C12-C13-C14-N15 134°; C14-N15-O16-H41 179°,3.09

NC/C=C/C=C/C=C/c1ccccc1:

conformer,shape,energy above the lowest (kcal/mol)
1,H15-N1-C2-C3 -176°; N1-C2-C3-C4 -124°; C3-C4-C5-C6 179°; C5-C6-C7-C8 178°; C7-C8-C9-C10 -5°,0.00
2,H15-N1-C2-C3 65°; N1-C2-C3-C4 117°; C3-C4-C5-C6 -180°; C5-C6-C7-C8 179°; C7-C8-C9-C10 -1°,0.04
3,H15-N1-C2-C3 -66°; N1-C2-C3-C4 -7°; C3-C4-C5-C6 -180°; C5-C6-C7-C8 -179°; C7-C8-C9-C10 2°,0.30
4,H15-N1-C2-C3 -63°; N1-C2-C3-C4 -118°; C3-C4-C5-C6 27°; C5-C6-C7-C8 -179°; C7-C8-C9-C10 2°,3.13
5,H15-N1-C2-C3 -66°; N1-C2-C3-C4 123°; C3-C4-C5-C6 28°; C5-C6-C7-C8 180°; C7-C8-C9-C10 0°,3.17

NC/C=C/C=C/C=C\c1ccccc1:

conformer,shape,energy above the lowest (kcal/mol)
1,H15-N1-C2-C3 176°; N1-C2-C3-C4 126°; C3-C4-C5-C6 -179°; C5-C6-C7-C8 177°; C7-C8-C9-C10 -40°,0.00
2,H15-N1-C2-C3 63°; N1-C2-C3-C4 115°; C3-C4-C5-C6 180°; C5-C6-C7-C8 -177°; C7-C8-C9-C10 -142°,0.05
3,H15-N1-C2-C3 59°; N1-C2-C3-C4 -1°; C3-C4-C5-C6 180°; C5-C6-C7-C8 -177°; C7-C8-C9-C10 41°,0.06
4,H15-N1-C2-C3 -65°; N1-C2-C3-C4 124°; C3-C4-C5-C6 -27°; C5-C6-C7-C8 -175°; C7-C8-C9-C10 -142°,2.94
5,H15-N1-C2-C3 58°; N1-C2-C3-C4 0°; C3-C4-C5-C6 179°; C5-C6-C7-C8 35°; C7-C8-C9-C10 -139°,4.06